# Conformers of CC(=O)Oc1cccnc1C(=O)O (calculated, isolated molecules, atoms numbered as in the SMILES, hydrogens last, machine-learned potential, ±0.1 kcal/mol)

| conformer | shape | energy above the lowest (kcal/mol) |
| --- | --- | --- |
| 1 | C1-C2-O4-C5 -167°; C2-O4-C5-C6 -114°; N9-C10-C11-O12 -178°; C10-C11-O13-H20 0°; hydrogen bond O13-H···N9 1.94 Å | 0.00 |
| 2 | C1-C2-O4-C5 -169°; C2-O4-C5-C6 -114°; N9-C10-C11-O12 -173°; C10-C11-O13-H20 180° | 4.29 |
| 3 | C1-C2-O4-C5 176°; C2-O4-C5-C6 121°; N9-C10-C11-O12 -29°; C10-C11-O13-H20 -180° | 6.51 |